Calculated reaction thermochemistry (isolated molecules, 298.15 K, machine-learned potential, ±3 kJ/mol)

reaction: reaction enthalpy (kJ/mol)
COC(=O)COC(=O)C(O)NC(C)=O + methane (C) ⇌ CCOC(=O)C(O)NC(C)=O + methyl formate (COC=O): 19.0